# Deprotonation enthalpies (calculated, isolated molecules, 298.15 K, ±2 kJ/mol)

## CC(=O)CC(Br)CP(C)C

ion formed: atom | deprotonation enthalpy (kJ/mol)
- [CH2-]C(=O)CC(Br)CP(C)C: C | 1490

## CS(=O)C=CC(=O)CC(F)(F)F

- CS(=O)C=CC(=O)[CH-]C(F)(F)F: C | 1412
- [CH2-]S(=O)C=CC(=O)CC(F)(F)F: C | 1507